Geometry (computed, isolated molecules, Å, at the energy minimum):

C[C@@H]1CSC[C@H](OCOCS(C)(=O)=O)C1, C9H18O4S2

33
C[C@@H]1CSC[C@H](OCOCS(C)(=O)=O)C1
S -0.4994 -0.1054 -3.0217
H -3.2452 -0.9272 1.2746
S 1.4024 -1.2044 2.9321
H 2.5994 0.4717 1.8007
O -0.8322 -0.8089 -1.8172
C 1.8812 1.6886 -0.7256
C -0.3849 -1.1732 3.1921
H -0.9204 -1.8018 1.2247
C 0.6279 -1.1014 -3.9404
H 2.0429 2.7328 -0.9949
H 0.9006 -0.3937 0.1683
O -1.5359 0.3656 -3.8932
H -0.6287 -2.1267 3.6609
C 0.6493 0.4211 0.8506
H 2.7920 1.2505 -0.3169
H -2.9534 -1.9775 2.6638
H 0.7400 1.8359 -3.5259
H 1.2930 1.1965 2.7467
H -1.4067 0.4424 0.3148
H -1.0579 1.1680 1.8875
H 1.4932 -1.3054 -3.3163
C -0.8154 0.3316 1.2227
C 1.5488 0.3757 2.0742
H -2.9599 -0.2240 2.8678
C 0.4847 1.3271 -2.5943
C -2.6724 -1.0343 2.1952
H -0.1885 1.9422 -1.9939
O 0.8295 1.6778 0.1714
H 0.9041 -0.5780 -4.8512
C -1.1780 -0.9850 1.9045
H 0.0945 -2.0198 -4.1732
O 1.6238 0.9186 -1.8913
H -0.6284 -0.3794 3.9032

Rotational constants (GHz): 0.769, 0.278, 0.237

C[C@@H]1CSC[C@@H]1C(N)=O, C6H11NOS

20
C[C@@H]1CSC[C@@H]1C(N)=O
H -0.6896 -0.9530 1.5863
C -0.1216 -0.3039 0.9211
O 0.9190 -2.3912 0.4092
H -1.9504 -1.7196 -0.7002
N 2.1194 -0.5362 -0.0517
H 1.2316 0.8232 2.2266
H -1.9284 0.5825 0.2614
H -2.1133 -0.4949 -1.9638
C -1.0336 0.1808 -0.2221
H 0.3937 0.9791 -1.6458
S 0.5813 2.2544 0.3958
H 2.1956 0.4679 -0.0325
C 1.0183 -1.1770 0.4147
C 0.3134 0.9600 1.6592
C -1.4422 -0.9019 -1.2081
H -0.5711 -1.3191 -1.7126
C -0.3164 1.3444 -0.9043
H 2.8837 -1.0986 -0.3787
H -1.0176 2.0175 -1.3922
H -0.4719 1.2853 2.3380

Rotational constants (GHz): 1.975, 1.255, 0.980

C[C@@H]1CSC[C@@H]1CCCCO, C9H18OS

29
C[C@@H]1CSC[C@@H]1CCCCO
H -0.3093 1.8959 -0.9580
S -3.6566 -0.2432 0.6112
O 3.2523 -1.4329 -0.0927
H -2.3945 0.1887 -2.0433
H 3.7644 -0.7279 1.7910
H 2.0769 1.5941 -0.5660
H -2.5138 1.7076 1.4500
C -2.4332 1.1042 0.5484
H -0.8010 0.0633 1.4223
C -1.4999 -0.4254 -1.9353
H 1.3624 0.0564 -0.9936
C 1.3934 0.8171 -0.2125
H 4.0243 0.4140 0.4600
H -0.6574 0.1157 -2.3640
H -0.3717 -1.4287 -0.4118
C 3.3574 -0.3653 0.8435
C 0.0088 1.4304 -0.0222
H 4.1230 -1.8093 -0.2242
H 1.3296 -0.6041 1.4181
C -1.0620 0.4415 0.4292
H 2.0199 0.9553 1.8453
C -1.2526 -0.7848 -0.4749
H -2.9169 -2.1984 -0.5862
H -1.6477 -1.3302 -2.5242
H -2.1535 -2.0900 1.0080
C -2.4467 -1.5230 0.1259
H -2.6355 1.7403 -0.3135
C 1.9713 0.2012 1.0550
H 0.0686 2.2374 0.7145

Rotational constants (GHz): 1.836, 0.433, 0.412

C[C@@H]1CSC[C@H]2[C@@H]1CCCC[C@@]2(/C=N\O)S(C)(=O)=O, C13H23NO3S2

42
C[C@@H]1CSC[C@H]2[C@@H]1CCCC[C@@]2(/C=N\O)S(C)(=O)=O
H -2.6715 -3.3296 0.8987
H 3.7731 1.3738 -0.8382
H -0.2346 -0.8202 -1.4187
H -0.3244 2.6454 1.1078
C -3.3171 -2.4579 0.8793
H -0.7536 1.3816 3.2820
H 1.6881 2.3644 -0.0527
H 1.5360 -0.6018 0.2754
C 1.4536 1.5155 0.5920
H 1.8209 2.4266 -2.0581
C 1.5924 1.4559 -2.5001
O -3.6235 -0.1758 -0.2959
H -3.4268 -2.0117 1.8637
H 2.3748 1.3073 1.1397
H 4.0820 0.3126 -2.2077
H -2.1878 -0.1705 2.2894
C 1.1746 0.2683 -0.2770
H 2.1514 1.3923 -3.4343
H -2.1087 1.1520 1.1534
C -1.1183 -0.6371 0.4890
C 3.5095 0.4151 -1.2857
H -0.8551 2.0814 -0.7960
S -0.1457 1.4070 -2.9954
S -2.6839 -1.2637 -0.2654
H 1.8253 -0.6205 -2.0972
N 0.2407 -2.8045 0.7478
H 1.0181 -3.5806 -0.7393
C -0.3466 0.9336 2.3740
H -1.9738 0.9928 -1.6040
C -0.2836 -0.0312 -0.6711
C 2.0145 0.3193 -1.5716
C -0.4671 -1.8273 1.1687
O 0.5177 -2.7709 -0.6124
C 0.4103 2.0052 1.6003
O -2.3618 -1.9572 -1.4766
H 0.9321 2.6505 2.3094
C -1.5216 0.3471 1.5936
H 3.8250 -0.3744 -0.6022
C -0.9231 1.1649 -1.3793
H 0.3386 0.1461 2.7019
H -4.2961 -2.7122 0.4786
H -0.6539 -1.9117 2.2344

Rotational constants (GHz): 0.457, 0.272, 0.257

C[C@@H]1CSC[C@@H]2CCC[C@](Cc3noc(N(C)C)n3)(NO)[C@@H]21, C15H26N4O2S

48
C[C@@H]1CSC[C@@H]2CCC[C@](Cc3noc(N(C)C)n3)(NO)[C@@H]21
H -3.0514 -0.8464 -2.0321
N 2.9524 3.0867 0.4754
H 3.5435 5.0690 0.4038
C -1.6112 -2.0698 1.5271
C 3.4337 4.2795 1.1439
H 3.1589 1.8091 -1.1479
H 0.5329 -0.4904 -0.5243
H -2.4415 -2.8380 -1.6878
H -1.0108 0.8953 -3.3939
H 4.4015 4.1091 1.6229
H 0.2156 -2.8117 -0.2738
C 2.2548 2.1671 1.1621
H 0.0606 -3.4583 -2.6752
C 1.1812 0.5191 1.8334
C -0.5020 -0.8354 -0.4477
H 1.1625 -2.1275 -2.3139
H 0.2906 -1.0448 2.9207
H 1.1673 -1.5676 1.4777
C 0.1115 -2.4243 -2.3319
C -0.8223 -0.8220 1.0837
H 3.7089 3.4756 -1.4168
C -0.5642 0.1521 -2.7332
H -2.4504 0.4032 1.0227
H -1.0811 1.1141 3.1152
H 4.6967 2.3559 -0.4569
O -1.7622 0.4959 2.8192
C -1.2432 0.1757 -1.3598
H -1.0291 1.1589 -0.9320
H 2.7189 4.5975 1.8949
N 1.9410 0.9542 0.7790
H -3.2861 -1.7530 0.2230
C 0.5006 -0.8046 1.8800
H -1.6468 -4.0798 -0.7463
N 1.0463 1.3693 2.8145
N -1.5141 0.4383 1.4051
H -2.1180 -1.8253 2.4608
H -3.1923 -3.3714 0.8586
C -2.7572 0.0837 -1.5524
C -0.4888 -2.2926 -0.9353
H 0.4993 0.3815 -2.6341
C -2.5877 -2.5540 0.4652
H -3.0740 0.9009 -2.2026
S -0.7315 -1.4340 -3.5838
H -3.3214 0.1836 -0.6281
O 1.7793 2.5028 2.3648
C 3.6748 2.6538 -0.7045
H -0.9080 -2.8760 1.7561
C -1.8375 -3.0050 -0.7957

Rotational constants (GHz): 0.392, 0.188, 0.148

C[C@@H]1CSCC[C@@H]1[C@@H](N)Nc1nc(C(=O)O)no1, C10H16N4O3S

34
C[C@@H]1CSCC[C@@H]1[C@@H](N)Nc1nc(C(=O)O)no1
H -3.5816 -1.3182 -0.9483
H 1.2953 -2.2277 -0.5469
C -2.0258 1.2035 0.8623
O 5.1157 2.2563 0.5377
H -2.7309 -3.2380 0.6956
N 0.5454 0.2793 -1.1147
H 2.2645 -1.2268 0.3235
C -1.2938 -1.8149 1.4576
N 3.1470 2.1775 -2.3970
H 0.0564 0.0047 -1.9502
N 2.6301 1.1794 -0.4228
O 1.9117 1.5067 -2.5009
H 0.5391 0.1522 0.9388
C 3.4933 1.9414 -1.1618
C -3.5166 -0.5749 -0.1500
C -2.1134 0.0332 -0.1111
N 1.3276 -1.6011 0.2473
C -1.0600 -1.0620 0.1449
C 1.6874 0.9576 -1.2973
C 0.3743 -0.5289 0.1045
H -1.1493 -1.7948 -0.6720
H -0.5038 -2.5551 1.5760
H -2.8009 1.9348 0.6328
O 5.4584 3.1805 -1.4830
C -2.6454 -2.5093 1.5053
S -4.0267 -1.3526 1.3964
H 6.2575 3.4748 -1.0277
H -1.0638 1.7088 0.7870
H -1.2115 -1.1229 2.2981
H -1.9449 0.4341 -1.1149
H -4.2549 0.1997 -0.3563
H -2.7715 -3.0428 2.4461
C 4.7647 2.4628 -0.5900
H -2.1737 0.8826 1.8912

Rotational constants (GHz): 1.101, 0.144, 0.139